**Reaction energies, calculated (gas phase, 298.15 K, ±0.03 eV)**

reaction: reaction enthalpy (eV) | Gibbs energy of reaction (eV)
ethane (CC) + CC(C)C1NC1C1CO1 = CC(C)(C)C1NC1C1CO1 + methane (C): -0.208 | -0.146
CC(C)(C)C1NC1C(O)CO = CC(C)(C)C1NC1C1CO1 + water (O): 1.003 | 0.531
CC(C)(CCl)C1NC1C1CO1 + hydrogen chloride (Cl) = CC(C)(C)C1NC1C1CO1 + chlorine (ClCl): 1.259 | 1.220
CC(C)(C)C1NC1C1(Cl)CO1 + hydrogen chloride (Cl) = CC(C)(C)C1NC1C1CO1 + chlorine (ClCl): 1.373 | 1.339
CC(=O)OCCl + propane (CCC) = CCC(Cl)OC(C)=O + methane (C): -0.426 | -0.334
CC(=O)OC(Cl)C(C)Cl + hydrogen chloride (Cl) = CCC(Cl)OC(C)=O + chlorine (ClCl): 1.261 | 1.223
CC(=O)OC(Cl)CCCl + hydrogen chloride (Cl) = CCC(Cl)OC(C)=O + chlorine (ClCl): 1.210 | 1.175
CCC(O)OC(C)=O + hydrogen chloride (Cl) = CCC(Cl)OC(C)=O + water (O): 0.136 | 0.093
C=CCC=NCC(C)(C)C = C#CCC=NCC(C)(C)C + hydrogen ([H][H]): 1.767 | 1.387
C#CCC=NCC + isobutane (CC(C)C) = C#CCC=NCC(C)(C)C + methane (C): -0.245 | -0.149
C#CCCNCC(C)(C)C = C#CCC=NCC(C)(C)C + hydrogen ([H][H]): 0.906 | 0.521
C#CCC=NCC(C)(C)CCl + hydrogen chloride (Cl) = C#CCC=NCC(C)(C)C + chlorine (ClCl): 1.283 | 1.241
C#CC1(C)CC=CCC1F = C#CC(C)=CF + 1,3-butadiene (C=CC=C): 1.740 | 1.072
C#CC(C)CF = C#CC(C)=CF + hydrogen ([H][H]): 1.132 | 0.747
C#CC(=CF)CCl + hydrogen chloride (Cl) = C#CC(C)=CF + chlorine (ClCl): 1.095 | 1.075
C#CC(C)(Br)CF = C#CC(C)=CF + hydrogen bromide (Br): 0.507 | 0.024
ON=CCC=NCBr + water (O) = O=CCC=NCBr + hydroxylamine (NO): 0.569 | 0.503
OC(O)CC=NCBr = O=CCC=NCBr + water (O): 0.424 | -0.098
O=C(O)CC=NCBr + water (O) = O=CCC=NCBr + hydrogen peroxide (OO): 3.844 | 3.784
OCCC=NCBr = O=CCC=NCBr + hydrogen ([H][H]): 0.900 | 0.492
O=C1CC(Br)CCN1C1(Cl)CC1 + hydrogen chloride (Cl) = O=C1CC(Br)CCN1C1CC1 + chlorine (ClCl): 1.315 | 1.285
CCCN1CCC(Br)CC1=O = O=C1CC(Br)CCN1C1CC1 + hydrogen ([H][H]): 1.636 | 1.321
NC1CCN(C2CC2)C(=O)C1 + hydrogen bromide (Br) = O=C1CC(Br)CCN1C1CC1 + ammonia (N): -0.185 | -0.198
O=C1CC(Cl)CCN1C1CC1 + hydrogen bromide (Br) = O=C1CC(Br)CCN1C1CC1 + hydrogen chloride (Cl): -0.080 | -0.074